Calculated proton affinities of OB(O)N1CCN=N1 (gas phase, 298.15 K, from a machine-learned potential, ±0.5 kcal/mol):

ion formed: atom, proton affinity (kcal/mol)
OB([OH2+])N1CCN=N1: O, 187.7